Reaction energies, calculated (gas phase, 298.15 K, machine-learned potential, ±0.7 kcal/mol):

reaction	ΔH (kcal/mol)
CC(=O)Oc1ccc[nH]1 + O = CC(=O)O + Oc1ccc[nH]1	0.0
CC(=O)Oc1ccc[nH]1 + O[N+](=O)[O-] = CC(=O)Oc1cc([N+](=O)[O-])c[nH]1 + O	-30.7